Effects of one substituent (calculated, gas phase, 298.15 K, ±3 kJ/mol):

Bond dissociation enthalpy:

substituent: molecule; product; bond dissociation enthalpy (kJ/mol)
formyl: CC(=O)Oc1cccc2cc(C=O)[nH]c12; CC(=O)Oc1cccc2[c]c(C=O)[nH]c12 + [H]; 503.4
acetamido: CC(=O)Nc1cc2cccc(OC(C)=O)c2[nH]1; CC(=O)Nc1[c]c2cccc(OC(C)=O)c2[nH]1 + [H]; 504.7
carbamoyl: CC(=O)Oc1cccc2cc(C(N)=O)[nH]c12; CC(=O)Oc1cccc2[c]c(C(N)=O)[nH]c12 + [H]; 497.0
carboxy: CC(=O)Oc1cccc2cc(C(=O)O)[nH]c12; CC(=O)Oc1cccc2[c]c(C(=O)O)[nH]c12 + [H]; 505.7
methoxy: COc1cc2cccc(OC(C)=O)c2[nH]1; COc1[c]c2cccc(OC(C)=O)c2[nH]1 + [H]; 504.6
H: CC(=O)Oc1cccc2cc[nH]c12; CC(=O)Oc1cccc2[c]c[nH]c12 + [H]; 501.4
bromo: CC(=O)Oc1cccc2cc(Br)[nH]c12; CC(=O)Oc1cccc2[c]c(Br)[nH]c12 + [H]; 500.3
cyclopropyl: CC(=O)Oc1cccc2cc(C3CC3)[nH]c12; CC(=O)Oc1cccc2[c]c(C3CC3)[nH]c12 + [H]; 501.4
ethynyl: C#Cc1cc2cccc(OC(C)=O)c2[nH]1; C#Cc1[c]c2cccc(OC(C)=O)c2[nH]1 + [H]; 499.4
tert-butyl: CC(=O)Oc1cccc2cc(C(C)(C)C)[nH]c12; CC(=O)Oc1cccc2[c]c(C(C)(C)C)[nH]c12 + [H]; 499.7
chloro: CC(=O)Oc1cccc2cc(Cl)[nH]c12; CC(=O)Oc1cccc2[c]c(Cl)[nH]c12 + [H]; 514.0
dimethylamino: CC(=O)Oc1cccc2cc(N(C)C)[nH]c12; CC(=O)Oc1cccc2[c]c(N(C)C)[nH]c12 + [H]; 501.6
nitro: CC(=O)Oc1cccc2cc([N+](=O)[O-])[nH]c12; CC(=O)Oc1cccc2[c]c([N+](=O)[O-])[nH]c12 + [H]; 506.8
amino: CC(=O)Oc1cccc2cc(N)[nH]c12; CC(=O)Oc1cccc2[c]c(N)[nH]c12 + [H]; 503.5
hydroxymethyl: CC(=O)Oc1cccc2cc(CO)[nH]c12; CC(=O)Oc1cccc2[c]c(CO)[nH]c12 + [H]; 502.0
methyl: CC(=O)Oc1cccc2cc(C)[nH]c12; CC(=O)Oc1cccc2[c]c(C)[nH]c12 + [H]; 501.6
acetyl: CC(=O)Oc1cccc2cc(C(C)=O)[nH]c12; CC(=O)Oc1cccc2[c]c(C(C)=O)[nH]c12 + [H]; 501.3
acetoxy: CC(=O)Oc1cc2cccc(OC(C)=O)c2[nH]1; CC(=O)Oc1[c]c2cccc(OC(C)=O)c2[nH]1 + [H]; 505.9
vinyl: C=Cc1cc2cccc(OC(C)=O)c2[nH]1; C=Cc1[c]c2cccc(OC(C)=O)c2[nH]1 + [H]; 502.8
ethyl: CCc1cc2cccc(OC(C)=O)c2[nH]1; CCc1[c]c2cccc(OC(C)=O)c2[nH]1 + [H]; 500.9

Loss of hydrogen chloride:

substituent: molecule; product; reaction enthalpy (kJ/mol)
4-methylphenyl: Cc1ccc(CCC(Cl)C(F)(F)F)cc1; Cc1ccc(CC=CC(F)(F)F)cc1 + Cl; 57.3
phenoxy: FC(F)(F)C(Cl)CCOc1ccccc1; FC(F)(F)C=CCOc1ccccc1 + Cl; 61.8
bromo: FC(F)(F)C(Cl)CCBr; FC(F)(F)C=CCBr + Cl; 61.3
acetyl: CC(=O)CCC(Cl)C(F)(F)F; CC(=O)CC=CC(F)(F)F + Cl; 63.4
H: CCC(Cl)C(F)(F)F; CC=CC(F)(F)F + Cl; 52.0
acetoxy: CC(=O)OCCC(Cl)C(F)(F)F; CC(=O)OCC=CC(F)(F)F + Cl; 60.0

Proton affinity:

substituent: molecule; product; proton affinity (kJ/mol)
propargyl: C#CCCC([SiH3])=S; C#CCCC([SiH3])=[SH+]; 845.2
H: CC([SiH3])=S; CC([SiH3])=[SH+]; 835.7
4-cyanophenyl: N#Cc1ccc(CC([SiH3])=S)cc1; N#Cc1ccc(CC([SiH3])=[SH+])cc1; 825.8
isopropenyl: C=C(C)CC([SiH3])=S; C=C(C)CC([SiH3])=[SH+]; 844.5
amino: NCC([SiH3])=S; NCC([SiH3])=[SH+]; 840.6
methoxymethyl: COCCC([SiH3])=S; COCCC([SiH3])=[SH+]; 857.4